Calculated geometry (isolated molecules, Å, at the energy minimum)

**CO[C@H]1CCNCCC[C@H]1S(C)(=O)=O, C9H19NO3S**

33
CO[C@H]1CCNCCC[C@H]1S(C)(=O)=O C9H19NO3S
H -1.087 2.352 -0.270
C -0.953 0.240 -0.298
H 0.766 -0.651 1.831
H 3.089 1.208 1.159
H 2.433 -0.598 -0.719
H -2.178 1.566 0.850
H -1.397 -2.023 -1.960
H -3.139 -1.144 -0.170
H -0.525 2.788 2.076
H 1.220 -1.775 -0.259
O 1.609 -0.664 -3.154
C -1.154 1.548 0.468
C -0.451 -2.101 -2.487
C 1.681 -0.409 1.294
H 2.447 -1.088 1.675
C -2.551 -1.151 0.754
H -2.626 -2.130 1.219
C 1.489 -0.721 -0.188
N 1.184 2.010 1.137
C 0.440 0.109 -0.938
H 0.828 1.112 -1.118
O -1.185 -0.925 0.486
C 2.123 1.006 1.626
H -1.691 0.259 -1.110
H 1.529 2.928 1.370
H 0.227 -2.779 -1.978
S 0.287 -0.498 -2.618
H -0.261 1.087 2.380
H -0.609 -2.423 -3.514
H 2.266 1.067 2.715
C -0.194 1.859 1.609
O -0.653 0.348 -3.303
H -2.967 -0.405 1.435

Rotational constants (GHz): 0.849, 0.496, 0.415

**CO[C@H]1CCNCS1, C5H11NOS**

19
CO[C@H]1CCNCS1 C5H11NOS
H 0.881 1.579 -1.214
C 0.106 -2.049 -2.172
H 1.091 -0.706 -0.268
H -0.847 1.570 -0.846
N -0.449 1.257 1.943
C -0.521 -0.175 2.024
S -1.155 -1.007 0.518
C 0.127 1.206 -0.517
H -1.187 -0.478 2.828
H -0.580 -2.679 -1.606
H 1.458 1.397 1.166
O -0.126 -0.675 -1.921
H 0.475 -0.565 2.235
C 0.449 1.715 0.890
H 0.448 2.803 0.893
H -1.377 1.634 1.792
H -0.051 -2.202 -3.235
C 0.124 -0.304 -0.599
H 1.133 -2.320 -1.912

Rotational constants (GHz): 3.096, 1.305, 0.994

**CO[C@H]1CCNS1, C4H9NOS**

16
CO[C@H]1CCNS1 C4H9NOS
C 0.964 -0.124 -2.304
H -0.897 1.610 0.388
H -1.656 -1.349 0.248
H 0.501 0.120 -3.254
C -0.267 0.949 0.981
H 1.692 0.521 0.051
H 1.962 0.321 -2.261
H 1.051 -1.208 -2.206
S 0.556 -1.540 0.539
N -1.062 -1.377 1.070
H 0.325 1.558 1.661
H -2.148 0.226 1.864
O 0.134 0.411 -1.292
H -0.692 -0.236 2.753
C -1.110 -0.085 1.760
C 0.647 0.203 0.002

Rotational constants (GHz): 3.714, 1.852, 1.468